Conformers of S/C=C/c1cccc(C2CCC2)c1 (calculated, isolated molecules, atoms numbered as in the SMILES, hydrogens last, ±0.1 kcal/mol)

conformer: shape | ΔE (kcal/mol)
1: H14-S1-C2-C3 -1°; C2-C3-C4-C5 170°; C7-C8-C9-C10 51° | 0.00
2: H14-S1-C2-C3 -1°; C2-C3-C4-C5 -9°; C7-C8-C9-C10 -130° | 0.03
3: H14-S1-C2-C3 -1°; C2-C3-C4-C5 -9°; C7-C8-C9-C10 -53° | 0.05
4: H14-S1-C2-C3 -1°; C2-C3-C4-C5 165°; C7-C8-C9-C10 -131° | 0.07
5: H14-S1-C2-C3 1°; C2-C3-C4-C5 -168°; C7-C8-C9-C10 148° | 0.10